Calculated vibrations of COc1cc(B(O)O)c(S(C)(=O)=O)cc1C(C)(C)C, C12H19BO5S (gas phase, harmonic)

Harmonic vibrations (cm^-1): 37, 48, 64, 77, 95, 124, 130, 162, 183, 190, 205, 221, 231, 241, 253, 265, 279, 283, 312, 328, 330, 351, 355, 384, 402, 407, 433, 470, 502, 516, 518, 556, 569, 604, 624, 649, 694, 722, 731, 767, 788, 844, 850, 906, 943, 947, 952, 955, 965, 980, 984, 1041, 1051, 1057, 1078, 1124, 1135, 1162, 1180, 1194, 1216, 1239, 1244, 1276, 1302, 1310, 1327, 1346, 1356, 1367, 1395, 1396, 1400, 1429, 1449, 1462, 1464, 1485, 1485, 1498, 1500, 1506, 1509, 1516, 1517, 1533, 1536, 1577, 1638, 3031, 3031, 3033, 3037, 3060, 3100, 3103, 3105, 3111, 3113, 3149, 3151, 3159, 3165, 3178, 3234, 3238, 3592, 3851
Zero-point energy: 194.7 kcal/mol
Entropy at 298.15 K (vibrations below 60 cm^-1 counted as 60): 598.8 J/(mol K)
Rotational constants (GHz): 0.481, 0.264, 0.185